## Calculated proton affinities (gas phase, 298.15 K, machine-learned potential, ±0.5 kcal/mol)

### Sc1ccnc(S)n1

ion formed         atom  proton affinity (kcal/mol)
Sc1cc[nH+]c(S)n1   N     217.0
Sc1ccnc(S)[nH+]1   N     211.6
Sc1ccnc([SH2+])n1  S     183.6
Sc1nccc([SH2+])n1  S     178.1

### C=CCN=CCC1CC1

ion formed         atom  proton affinity (kcal/mol)
C=CC[NH+]=CCC1CC1  N     230.5

### C#CC(O)C(O)C=O

ion formed           atom  proton affinity (kcal/mol)
C#CC(O)C(O)C=[OH+]   O     191.7
C#CC([OH2+])C(O)C=O  O     189.9
C#CC(O)C([OH2+])C=O  O     189.3